# Calculated geometry (isolated molecules, Å, at the energy minimum)

## C#CC1=CCC[C@@H]1[C@@H]1CO1, C9H10O

20
C9H10O
C -1.129 0.295 1.030
H -1.309 0.602 3.205
C -0.349 -0.436 -0.022
H -1.333 1.340 0.814
H 0.399 -1.309 -2.806
C 1.891 0.574 0.741
H 2.175 0.616 -2.047
H -0.535 -0.990 2.709
H -1.683 -1.252 -1.563
H 3.245 1.165 2.463
C 1.006 0.186 -0.304
C 1.253 0.250 -1.620
H -0.210 -1.465 0.325
C 0.123 -0.321 -2.427
C -1.122 -0.125 2.426
C 2.604 0.887 1.664
H -1.629 0.503 -1.473
H -0.130 0.290 -3.293
C -1.024 -0.403 -1.405
O -2.244 -0.409 1.582

Rotational constants (GHz): 1.661, 1.307, 0.760

## C#CC1=CCC[C@@H]1[C@H]1CO1, C9H10O

20
C9H10O
H -2.177 2.184 -3.111
H 1.336 1.310 2.532
H -0.690 0.086 2.575
C 0.014 -0.304 1.841
C -1.646 1.830 -2.262
H -0.560 -2.540 0.014
C -0.167 -1.583 -0.316
H 2.095 0.207 1.388
C 0.356 -1.510 -1.679
C -1.029 1.443 -1.298
H 0.365 -1.274 2.189
H 1.122 2.464 0.178
C 1.158 0.706 1.643
C -0.344 0.938 -0.157
H 0.380 -0.557 -2.190
C 0.680 1.525 0.479
H -1.766 -0.521 0.570
O 1.242 -1.612 -0.558
C -0.686 -0.399 0.468
H 0.317 -2.391 -2.307

Rotational constants (GHz): 1.734, 1.396, 0.951